Computed reaction enthalpies from bond strengths (isolated molecules, 298.15 K, bond dissociation enthalpies in kJ/mol, machine-learned potential, ±2 kJ/mol):

CC(=O)c1ncon1 + OO -> Oc1ncon1 + CC(=O)O: ΔH -330.3 kJ/mol
  broken: C-C in CC(=O)c1ncon1 421.6, O-O in OO 209.5
  formed: C-O in Oc1ncon1 503.9, C-O in CC(=O)O 457.5

CC(=O)CC=CCN(C)C + ClCl -> CN(C)CC=CCl + CC(=O)CCl: ΔH -77.2 kJ/mol
  broken: C-C in CC(=O)CC=CCN(C)C 398.6, Cl-Cl in ClCl 242.0
  formed: C-Cl in CN(C)CC=CCl 398.9, C-Cl in CC(=O)CCl 318.9

O=CCN=CCO + N -> NO + CC=NCC=O: ΔH 154.4 kJ/mol
  broken: O-C in O=CCN=CCO 352.9, N-H in N 448.6
  formed: O-N in NO 265.9, C-H in CC=NCC=O 381.2

CCC(N)C(=O)OCC(C)(C)C + ClCl -> CCl + CCC(N)C(=O)OCC(C)(C)Cl: ΔH -91.6 kJ/mol
  broken: C-C in CCC(N)C(=O)OCC(C)(C)C 369.3, Cl-Cl in ClCl 242.0
  formed: C-Cl in CCl 349.7, C-Cl in CCC(N)C(=O)OCC(C)(C)Cl 353.2